**Bond lengths and angles, calculated (isolated molecules, atoms numbered as in the SMILES, hydrogens last)**

COc1ncncc1P(C)C:

| bond | length (Å) |
| --- | --- |
| C1-O2 | 1.430 |
| O2-C3 | 1.337 |
| C3:N4 | 1.319 |
| N4:C5 | 1.341 |
| C5:N6 | 1.320 |
| N6:C7 | 1.347 |
| C7:C8 | 1.383 |
| C8-P9 | 1.825 |
| P9-C10 | 1.839 |
| P9-C11 | 1.835 |
| C8:C3 | 1.411 |
| C1-H12 | 1.084 |
| C1-H13 | 1.087 |
| C1-H14 | 1.087 |
| C5-H15 | 1.082 |
| C7-H16 | 1.081 |
| C10-H17 | 1.090 |
| C10-H18 | 1.087 |
| C10-H19 | 1.090 |
| C11-H20 | 1.091 |
| C11-H21 | 1.090 |
| C11-H22 | 1.089 |

| angle | value (degrees) |
| --- | --- |
| C1-O2-C3 | 116.6 |
| O2-C3-N4 | 119.5 |
| O2-C3-C8 | 116.8 |
| N4-C3-C8 | 123.7 |
| C3-N4-C5 | 115.9 |
| N4-C5-N6 | 127.1 |
| C5-N6-C7 | 115.4 |
| N6-C7-C8 | 124.0 |
| C7-C8-P9 | 125.6 |
| C7-C8-C3 | 114.0 |
| P9-C8-C3 | 120.3 |
| C8-P9-C10 | 99.7 |
| C8-P9-C11 | 100.3 |
| C10-P9-C11 | 98.8 |

COc1ncncn1:

| bond | length (Å) |
| --- | --- |
| C1-O2 | 1.431 |
| O2-C3 | 1.323 |
| C3:N4 | 1.336 |
| N4:C5 | 1.323 |
| C5:N6 | 1.338 |
| N6:C7 | 1.326 |
| C7:N8 | 1.333 |
| N8:C3 | 1.330 |
| C1-H9 | 1.086 |
| C1-H10 | 1.087 |
| C1-H11 | 1.084 |
| C5-H12 | 1.082 |
| C7-H13 | 1.082 |

| angle | value (degrees) |
| --- | --- |
| C1-O2-C3 | 116.7 |
| O2-C3-N4 | 114.5 |
| O2-C3-N8 | 119.5 |
| N4-C3-N8 | 126.0 |
| C3-N4-C5 | 113.7 |
| N4-C5-N6 | 126.6 |
| C5-N6-C7 | 113.4 |
| N6-C7-N8 | 126.4 |
| C7-N8-C3 | 113.9 |

COc1ncnnc1C(=O)N(c1nc[nH]n1)[Si](C)(C)C:

| bond | length (Å) |
| --- | --- |
| C1-O2 | 1.432 |
| O2-C3 | 1.322 |
| C3:N4 | 1.309 |
| N4:C5 | 1.348 |
| C5:N6 | 1.316 |
| N6:N7 | 1.349 |
| N7:C8 | 1.311 |
| C8-C9 | 1.503 |
| C9=O10 | 1.216 |
| C9-N11 | 1.371 |
| N11-C12 | 1.398 |
| C12:N13 | 1.363 |
| N13:C14 | 1.317 |
| C14:N15 | 1.340 |
| N15:N16 | 1.351 |
| N11-Si17 | 1.800 |
| Si17-C18 | 1.857 |
| Si17-C19 | 1.859 |
| Si17-C20 | 1.854 |
| C8:C3 | 1.418 |
| N16:C12 | 1.320 |
| C1-H21 | 1.083 |
| C1-H22 | 1.087 |
| C1-H23 | 1.087 |
| C5-H24 | 1.081 |
| C14-H25 | 1.076 |
| N15-H26 | 1.003 |
| C18-H27 | 1.091 |
| C18-H28 | 1.092 |
| C18-H29 | 1.088 |
| C19-H30 | 1.092 |
| C19-H31 | 1.091 |
| C19-H32 | 1.088 |
| C20-H33 | 1.090 |
| C20-H34 | 1.089 |
| C20-H35 | 1.091 |

| angle | value (degrees) |
| --- | --- |
| C1-O2-C3 | 116.2 |
| O2-C3-N4 | 121.8 |
| O2-C3-C8 | 117.7 |
| N4-C3-C8 | 120.5 |
| C3-N4-C5 | 114.5 |
| N4-C5-N6 | 127.7 |
| C5-N6-N7 | 117.2 |
| N6-N7-C8 | 119.1 |
| N7-C8-C9 | 117.5 |
| N7-C8-C3 | 121.1 |
| C9-C8-C3 | 121.3 |
| C8-C9-O10 | 119.6 |
| C8-C9-N11 | 118.2 |
| O10-C9-N11 | 122.2 |